Conformers of Cc1ncncc1C(=O)O (calculated, gas phase, atoms numbered as in the SMILES, hydrogens last, from a machine-learned potential, ±0.004 eV)

conformer	shape	energy above the lowest (eV)
1	C6-C7-C8-O9 -180°; C7-C8-O10-H16 -180°	0.000
2	C6-C7-C8-O9 -6°; C7-C8-O10-H16 -180°	0.047
3	C6-C7-C8-O9 -144°; C7-C8-O10-H16 9°	0.272
4	C6-C7-C8-O9 -33°; C7-C8-O10-H16 -3°	0.305